## Proton affinities of CSc1cc(F)cc(-c2ccccc2)c1 (computed, gas phase, 298.15 K, machine-learned potential, ±0.03 eV)

| ion formed | atom | proton affinity (eV) |
| --- | --- | --- |
| C[SH+]c1cc(F)cc(-c2ccccc2)c1 | S | 8.634 |